## Calculated vibrations (isolated molecules, harmonic)

### O=C(O)/C=C(/CO)C1CC1, C7H10O3

Frequencies (harmonic, cm-1): 42, 68, 96, 157, 168, 241, 256, 302, 343, 354, 384, 552, 610, 659, 718, 745, 764, 805, 843, 885, 912, 940, 950, 988, 1050, 1066, 1080, 1088, 1151, 1155, 1208, 1211, 1224, 1261, 1341, 1359, 1366, 1424, 1464, 1485, 1514, 1529, 1683, 1790, 3041, 3111, 3153, 3159, 3185, 3235, 3241, 3256, 3774, 3830
Zero-point energy: 432 kJ/mol
Entropy at 298.15 K (vibrations below 60 cm^-1 counted as 60): 418.7 J/(mol K)
Rotational constants (GHz): 2.007, 0.867, 0.663

### O=C(O)/C=C(\CO)C1CC1, C7H10O3

Frequencies (harmonic, cm-1): 42, 63, 98, 145, 179, 230, 261, 305, 356, 454, 480, 595, 610, 665, 674, 761, 792, 824, 845, 885, 903, 925, 971, 990, 1050, 1080, 1089, 1106, 1134, 1150, 1194, 1204, 1231, 1266, 1312, 1387, 1408, 1432, 1448, 1473, 1504, 1516, 1693, 1768, 3029, 3106, 3149, 3156, 3159, 3209, 3238, 3251, 3757, 3773
Zero-point energy: 433 kJ/mol
Entropy at 298.15 K (vibrations below 60 cm^-1 counted as 60): 415.8 J/(mol K)
Rotational constants (GHz): 1.911, 0.924, 0.670

### O=C(O)/C=C(/Cc1ccccc1)C1CC1, C13H14O2

Frequencies (harmonic, cm-1): 25, 40, 48, 60, 77, 169, 187, 208, 256, 270, 289, 349, 407, 411, 473, 530, 559, 610, 627, 662, 705, 715, 733, 758, 766, 803, 820, 844, 861, 887, 906, 911, 943, 952, 990, 997, 1007, 1019, 1047, 1051, 1069, 1082, 1103, 1150, 1155, 1173, 1201, 1208, 1211, 1220, 1223, 1260, 1304, 1334, 1347, 1366, 1374, 1461, 1478, 1486, 1490, 1518, 1532, 1632, 1652, 1679, 1786, 3045, 3087, 3151, 3158, 3167, 3180, 3189, 3189, 3197, 3208, 3234, 3238, 3253, 3776
Zero-point energy: 631 kJ/mol
Entropy at 298.15 K (vibrations below 60 cm^-1 counted as 60): 492.2 J/(mol K)
Rotational constants (GHz): 0.999, 0.358, 0.298

### O=C(O)/C=C(\Cc1ccccc1)C1CC1, C13H14O2

Frequencies (harmonic, cm-1): 27, 41, 52, 55, 84, 135, 160, 203, 245, 273, 311, 396, 411, 455, 460, 518, 523, 605, 628, 657, 680, 714, 748, 758, 776, 816, 831, 845, 862, 882, 906, 926, 942, 965, 983, 990, 1007, 1019, 1051, 1054, 1084, 1097, 1107, 1129, 1142, 1163, 1173, 1200, 1202, 1222, 1227, 1261, 1309, 1331, 1338, 1365, 1402, 1427, 1473, 1486, 1488, 1514, 1532, 1632, 1651, 1694, 1783, 3048, 3146, 3147, 3150, 3157, 3168, 3179, 3188, 3195, 3206, 3206, 3236, 3249, 3775
Zero-point energy: 631 kJ/mol
Entropy at 298.15 K (vibrations below 60 cm^-1 counted as 60): 492.8 J/(mol K)
Rotational constants (GHz): 0.843, 0.445, 0.334

### O=C(O)/C=C(\Oc1ccccc1)C1CC1, C12H12O3

Frequencies (harmonic, cm-1): 14, 26, 62, 71, 97, 130, 164, 211, 268, 293, 333, 420, 426, 470, 488, 526, 564, 622, 664, 684, 704, 712, 735, 766, 782, 812, 841, 845, 868, 887, 914, 925, 950, 969, 985, 1006, 1020, 1043, 1057, 1084, 1092, 1094, 1129, 1172, 1175, 1183, 1205, 1232, 1239, 1282, 1308, 1320, 1348, 1418, 1430, 1473, 1491, 1516, 1528, 1643, 1645, 1702, 1809, 3150, 3161, 3170, 3188, 3194, 3202, 3209, 3216, 3236, 3242, 3255, 3670
Zero-point energy: 567 kJ/mol
Entropy at 298.15 K (vibrations below 60 cm^-1 counted as 60): 485.3 J/(mol K)
Rotational constants (GHz): 0.908, 0.418, 0.333

### O=C(O)C/C(=C/B(O)O)C1CC1, C7H11BO4

Frequencies (harmonic, cm-1): 24, 35, 65, 94, 104, 152, 185, 234, 276, 299, 337, 432, 489, 512, 537, 556, 591, 611, 649, 668, 706, 782, 799, 843, 850, 866, 914, 927, 946, 976, 1019, 1036, 1050, 1056, 1090, 1147, 1150, 1205, 1208, 1240, 1244, 1304, 1339, 1372, 1382, 1424, 1460, 1485, 1490, 1524, 1667, 1812, 3089, 3103, 3148, 3151, 3155, 3230, 3236, 3250, 3769, 3849, 3897
Zero-point energy: 485 kJ/mol
Entropy at 298.15 K (vibrations below 60 cm^-1 counted as 60): 464.9 J/(mol K)
Rotational constants (GHz): 1.159, 0.638, 0.451